A distorted molecule: computed positions (Å) and forces (eV/Å, ±0.009); atoms in the order of the SMILES, hydrogens last

CC(=O)[C@@H]1CC[C@@H](C=O)C1=O:

Energy above the relaxed shape: 2.132 eV

atom	x (Å)	y (Å)	z (Å)	Fx (eV/Å)	Fy (eV/Å)	Fz (eV/Å)
C1	-0.935	-0.206	2.839	0.046	-0.393	-0.268
C2	0.132	0.185	1.859	0.385	1.952	-0.048
O3	0.918	1.083	2.057	0.680	0.699	1.441
C4	0.233	-0.310	0.487	-4.137	-9.507	3.860
C5	1.438	-0.400	-0.256	2.256	2.102	-1.445
C6	1.135	0.818	-1.143	0.757	0.451	-1.084
C7	-0.333	0.660	-1.511	-0.285	-0.177	-1.099
C8	-0.569	-0.181	-2.753	0.061	0.213	-0.043
O9	0.315	-0.663	-3.415	0.028	-0.081	-0.025
C10	-0.958	-0.102	-0.340	-0.101	1.992	-1.104
O11	-2.139	-0.270	-0.172	0.193	-0.406	0.304
H12	-0.694	-1.189	3.246	-0.037	-0.002	0.015
H13	-1.894	-0.295	2.328	0.021	-0.003	-0.016
H14	-0.989	0.520	3.644	0.096	0.044	-0.072
H15	-0.047	-1.663	0.801	0.464	3.054	-0.624
H16	2.300	-0.229	0.383	0.117	0.047	-0.086
H17	1.628	-1.271	-0.881	-0.530	-0.106	0.297
H18	1.768	0.848	-2.026	-0.040	0.148	-0.097
H19	1.275	1.731	-0.570	0.028	-0.003	0.043
H20	-0.890	1.588	-1.644	-0.006	0.001	0.031
H21	-1.630	-0.342	-3.007	0.005	-0.022	0.019